Relaxed molecules, calculated positions (Å). Atoms in the order of the SMILES, hydrogens last

**N/C=C\S**

Double bond: C2=C3

N1: at (-1.326, -0.350, -0.051)
C2: at (-0.157, -0.379, 0.673)
C3: at (1.031, 0.087, 0.257)
S4: at (1.271, 0.672, -1.390)
H5: at (-2.005, -1.052, 0.181)
H6: at (-1.202, -0.204, -1.041)
H7: at (-0.251, -0.760, 1.682)
H8: at (1.877, 0.082, 0.924)
H9: at (0.764, 1.904, -1.236)

**CO[C@@H](O)/C=C/C(=O)O**

Double bonds: C5=C6, C7=O8

C1: at (-0.585, -2.174, 1.734)
O2: at (-0.079, -1.207, 0.830)
C3: at (-0.789, -0.010, 0.871)
O4: at (-0.625, 0.670, 2.094)
C5: at (-0.358, 0.854, -0.273)
C6: at (0.560, 0.506, -1.173)
C7: at (0.930, 1.453, -2.247)
O8: at (0.466, 2.551, -2.416)
O9: at (1.883, 0.933, -3.049)
H10: at (-1.621, -2.421, 1.490)
H11: at (-0.534, -1.817, 2.762)
H12: at (0.032, -3.059, 1.621)
H13: at (-1.864, -0.206, 0.814)
H14: at (0.295, 0.950, 2.144)
H15: at (-0.826, 1.830, -0.335)
H16: at (1.047, -0.456, -1.148)
H17: at (2.066, 1.605, -3.717)